## Electron affinities of radicals, computed (gas phase, 298.15 K, from a machine-learned potential, ±2 kJ/mol)

radical	anion	electron affinity (kJ/mol)
CC(C)(C)c1ccc([NH])[nH]1	CC(C)(C)c1ccc([NH-])[nH]1	87.4
CC(C)(C)C1=CC=C(N)[N]1	CC(C)(C)c1ccc(N)[n-]1	148.4